Calculated enthalpies of homolysis (gas phase, 298.15 K, ±2 kJ/mol)

O=C1CCC(C(F)(F)F)N1

bond: radicals formed; enthalpy of homolysis (kJ/mol)
C-C: O=C1CC[CH]N1 + F[C](F)F; 391.0
C-F: O=C1CCC([C](F)F)N1 + fluorine atom, [F]; 535.2
C-H: O=C1[CH]CC(C(F)(F)F)N1 + hydrogen atom, [H]; 401.3
C-H: O=C1C[CH]C(C(F)(F)F)N1 + hydrogen atom, [H]; 414.9
C-H: O=C1CC[C](C(F)(F)F)N1 + hydrogen atom, [H]; 392.8
N-H: O=C1CCC(C(F)(F)F)[N]1 + hydrogen atom, [H]; 464.6

O=C1CCC(CCO)N1

C-C: O=C1CC[CH]N1 + [CH2]CO; 358.9
C-C: [CH2]C1CCC(=O)N1 + [CH2]O; 369.4
C-O: [CH2]CC1CCC(=O)N1 + hydroxyl radical, [OH]; 400.0
C-H: O=C1[CH]CC(CCO)N1 + hydrogen atom, [H]; 400.9
C-H: O=C1C[CH]C(CCO)N1 + hydrogen atom, [H]; 412.5
C-H: O=C1CC[C](CCO)N1 + hydrogen atom, [H]; 382.7
C-H: O=C1CCC([CH]CO)N1 + hydrogen atom, [H]; 425.9
C-H: O=C1CCC(C[CH]O)N1 + hydrogen atom, [H]; 398.8
O-H: [O]CCC1CCC(=O)N1 + hydrogen atom, [H]; 443.6
N-H: O=C1CCC(CCO)[N]1 + hydrogen atom, [H]; 454.5